Relaxed molecules: calculated positions (Å); atoms in the order of the SMILES, hydrogens last

Positions:
O1 2.712 1.594 0.399
C2 1.786 0.996 -0.056
O3 1.486 0.982 -1.371
C4 0.301 0.206 -1.619
C5 0.146 -0.715 -0.406
Si6 -1.577 -1.469 -0.240
C7 0.783 0.121 0.707
C8 -0.177 0.997 1.483
F9 0.447 1.741 2.386
F10 -0.859 1.821 0.675
F11 -1.080 0.246 2.133
H12 0.454 -0.336 -2.547
H13 -0.534 0.896 -1.732
H14 0.817 -1.565 -0.560
H15 -1.784 -2.251 -1.475
H16 -1.629 -2.369 0.923
H17 -2.611 -0.426 -0.148
H18 1.320 -0.473 1.442

SMILES: O=C1OC[C@H]([SiH3])[C@@H]1C(F)(F)F


Positions:
C1 -0.184 -2.203 -2.338
C2 0.894 -1.326 -1.703
C3 1.828 -2.163 -0.830
C4 0.298 -0.183 -0.934
C5 0.432 1.154 -1.173
C6 -0.271 1.967 -0.239
C7 -0.937 1.237 0.701
C8 -1.753 1.744 1.852
C9 -1.033 1.536 3.162
O10 -1.253 0.649 3.943
O11 -0.075 2.463 3.356
S12 -0.701 -0.452 0.450
H13 0.271 -2.990 -2.940
H14 -0.794 -2.677 -1.568
H15 -0.843 -1.615 -2.975
H16 1.483 -0.870 -2.503
H17 2.302 -2.947 -1.420
H18 1.272 -2.638 -0.022
H19 2.606 -1.545 -0.385
H20 1.015 1.543 -1.996
H21 -0.281 3.046 -0.256
H22 -2.707 1.226 1.919
H23 -1.931 2.808 1.708
H24 0.361 2.233 4.187

SMILES: CC(C)c1ccc(CC(=O)O)s1


Positions:
C1 1.399 2.538 -0.333
C2 -0.012 2.088 -0.025
C3 -0.312 1.975 1.463
C4 0.675 1.103 2.221
N5 0.538 -0.235 2.026
O6 1.509 1.577 2.970
O7 -0.231 0.764 -0.572
C8 -0.574 0.686 -1.863
O9 -0.715 1.632 -2.592
C10 -0.748 -0.753 -2.319
C11 -0.762 -1.783 -1.238
C12 0.268 -2.586 -0.834
C13 -0.074 -3.422 0.266
C14 -1.362 -3.234 0.679
S15 -2.159 -2.051 -0.270
H16 2.125 1.850 0.097
H17 1.569 3.523 0.097
H18 1.545 2.598 -1.410
H19 -0.732 2.757 -0.492
H20 -0.257 2.966 1.906
H21 -1.323 1.588 1.589
H22 0.011 -0.580 1.242
H23 1.245 -0.827 2.423
H24 0.082 -0.958 -2.998
H25 -1.653 -0.777 -2.924
H26 1.238 -2.574 -1.308
H27 0.598 -4.131 0.722
H28 -1.886 -3.734 1.474

SMILES: C[C@H](CC(N)=O)OC(=O)Cc1cccs1


Positions:
C1 1.025 -1.756 2.061
C2 0.827 -1.045 0.732
C3 -0.622 -0.708 0.436
Cl4 -1.577 -2.226 0.248
C5 -0.797 0.113 -0.826
C6 -0.323 1.544 -0.678
C7 -0.292 2.362 -1.942
O8 -0.006 2.008 0.395
H9 0.502 -2.710 2.077
H10 0.646 -1.147 2.881
H11 2.082 -1.944 2.243
H12 1.375 -0.102 0.737
H13 1.217 -1.651 -0.089
H14 -1.068 -0.188 1.280
H15 -0.280 -0.359 -1.666
H16 -1.853 0.152 -1.106
H17 0.001 3.383 -1.714
H18 -1.271 2.352 -2.421
H19 0.416 1.923 -2.645

SMILES: CC[C@H](Cl)CC(C)=O


Positions:
C1 -2.734 1.140 1.550
C2 -1.741 0.031 1.332
O3 -1.691 -0.955 2.048
N4 -0.891 0.175 0.275
C5 0.174 -0.800 0.119
O6 1.063 -0.797 1.201
C7 0.913 -0.508 -1.145
C8 2.222 -0.256 -1.211
C9 2.846 0.029 -2.510
O10 4.017 0.294 -2.656
H11 -2.565 1.567 2.537
H12 -3.734 0.716 1.538
H13 -2.665 1.923 0.799
H14 -0.768 1.089 -0.125
H15 -0.315 -1.775 0.045
H16 0.549 -1.100 1.958
H17 0.314 -0.508 -2.050
H18 2.846 -0.253 -0.328
H19 2.162 -0.011 -3.379

SMILES: CC(=O)N[C@H](O)/C=C/C=O


Positions:
N1 2.750 1.161 0.497
C2 1.401 1.177 0.589
O3 0.768 1.897 1.336
C4 0.718 0.228 -0.371
C5 1.360 -1.158 -0.545
O6 2.464 -1.548 -0.830
N7 0.202 -1.777 -0.183
C8 -0.514 -0.536 0.164
C9 -1.801 -0.329 -0.560
C10 -2.838 0.515 0.026
O11 -2.948 -0.913 0.058
H12 3.274 1.731 1.134
H13 3.209 0.420 -0.010
H14 0.546 0.734 -1.321
H15 0.020 -2.738 0.059
H16 -0.657 -0.405 1.235
H17 -1.762 -0.451 -1.638
H18 -2.649 0.982 0.984
H19 -3.546 1.010 -0.623

SMILES: NC(=O)[C@H]1C(=O)N[C@@H]1[C@@H]1CO1